**Calculated conformers (gas phase, atoms numbered as in the SMILES, hydrogens last, ±0.4 kJ/mol)**

O[C@H]1CCCC[C@H](C(F)F)CC1

conformer	shape	relative energy (kJ/mol)
1	H13-O1-C2-C3 -178°; C6-C7-C8-F9 60°	0.00
2	H13-O1-C2-C3 -66°; C6-C7-C8-F9 58°	1.23
3	H13-O1-C2-C3 60°; C6-C7-C8-F9 -59°	2.44
4	H13-O1-C2-C3 174°; C6-C7-C8-F9 174°	3.78
5	H13-O1-C2-C3 59°; C6-C7-C8-F9 -69°	4.44

CC#C[C@H](C=O)CC1CC1

conformer	shape	relative energy (kJ/mol)
1	C3-C4-C5-O6 -135°; C3-C4-C7-C8 -65°; C4-C7-C8-C9 -84°	0.00
2	C3-C4-C5-O6 -123°; C3-C4-C7-C8 -168°; C4-C7-C8-C9 80°	1.20
3	C3-C4-C5-O6 156°; C3-C4-C7-C8 61°; C4-C7-C8-C9 87°	1.54
4	C3-C4-C5-O6 122°; C3-C4-C7-C8 -177°; C4-C7-C8-C9 -158°	2.01
5	C3-C4-C5-O6 -133°; C3-C4-C7-C8 -65°; C4-C7-C8-C9 158°	2.49

ClC[C@H](Cl)CCC1CC1

conformer	shape	relative energy (kJ/mol)
1	Cl1-C2-C3-Cl4 -172°; C2-C3-C5-C6 -177°; C3-C5-C6-C7 177°; C5-C6-C7-C8 -84°	0.00
2	Cl1-C2-C3-Cl4 -177°; C2-C3-C5-C6 52°; C3-C5-C6-C7 175°; C5-C6-C7-C8 -82°	0.47
3	Cl1-C2-C3-Cl4 -66°; C2-C3-C5-C6 -175°; C3-C5-C6-C7 61°; C5-C6-C7-C8 -90°	3.37
4	Cl1-C2-C3-Cl4 71°; C2-C3-C5-C6 -56°; C3-C5-C6-C7 -175°; C5-C6-C7-C8 -153°	5.04
5	Cl1-C2-C3-Cl4 -66°; C2-C3-C5-C6 -176°; C3-C5-C6-C7 178°; C5-C6-C7-C8 82°	5.11

C=C[C@H](OC/C=C/C(=O)OC)[Si](C)(C)C

conformer	shape	relative energy (kJ/mol)
1	C1-C2-C3-O4 16°; C2-C3-O4-C5 78°; C3-O4-C5-C6 -170°; O4-C5-C6-C7 4°; C6-C7-C8-O9 0°	0.00
2	C1-C2-C3-O4 -134°; C2-C3-O4-C5 70°; C3-O4-C5-C6 82°; O4-C5-C6-C7 7°; C6-C7-C8-O9 1°	1.88
3	C1-C2-C3-O4 15°; C2-C3-O4-C5 79°; C3-O4-C5-C6 75°; O4-C5-C6-C7 -124°; C6-C7-C8-O9 -178°	5.43
4	C1-C2-C3-O4 17°; C2-C3-O4-C5 78°; C3-O4-C5-C6 -177°; O4-C5-C6-C7 132°; C6-C7-C8-O9 1°	5.67
5	C1-C2-C3-O4 17°; C2-C3-O4-C5 78°; C3-O4-C5-C6 -176°; O4-C5-C6-C7 133°; C6-C7-C8-O9 -178°	7.60

C=C[C@H](OC/C=C\C(=O)OC)[Si](C)(C)C

conformer	shape	relative energy (kJ/mol)
1	C1-C2-C3-O4 -137°; C2-C3-O4-C5 71°; C3-O4-C5-C6 76°; O4-C5-C6-C7 -172°; C6-C7-C8-O9 -4°	0.00
2	C1-C2-C3-O4 -127°; C2-C3-O4-C5 77°; C3-O4-C5-C6 83°; O4-C5-C6-C7 -122°; C6-C7-C8-O9 0°	2.64
3	C1-C2-C3-O4 -136°; C2-C3-O4-C5 67°; C3-O4-C5-C6 180°; O4-C5-C6-C7 178°; C6-C7-C8-O9 -178°	3.58
4	C1-C2-C3-O4 -140°; C2-C3-O4-C5 125°; C3-O4-C5-C6 -71°; O4-C5-C6-C7 116°; C6-C7-C8-O9 -14°	8.40

C#CC[C@H](c1ccccc1)c1ccco1

conformer	shape	relative energy (kJ/mol)
1	C2-C3-C4-C5 -62°; C3-C4-C5-C6 122°; C3-C4-C11-C12 128°	0.00
2	C2-C3-C4-C5 -175°; C3-C4-C5-C6 113°; C3-C4-C11-C12 -129°	1.77
3	C2-C3-C4-C5 -61°; C3-C4-C5-C6 -71°; C3-C4-C11-C12 -133°	2.22
4	C2-C3-C4-C5 59°; C3-C4-C5-C6 -91°; C3-C4-C11-C12 11°	2.35
5	C2-C3-C4-C5 75°; C3-C4-C5-C6 -20°; C3-C4-C11-C12 122°	5.04